## Reaction enthalpies from bond strengths (calculated, isolated molecules, 298.15 K, bond dissociation enthalpies in kcal/mol, ±0.5 kcal/mol)

NC(CO)C1CC1F + O → OO + CC(N)C1CC1F: ΔH 63.1 kcal/mol
  broken: O-C in NC(CO)C1CC1F 97.1, O-H in O 118.6
  formed: O-O in OO 50.1, C-H in CC(N)C1CC1F 102.5

CS(=O)(=O)C(Br)CO + O → OO + CC(Br)S(C)(=O)=O: ΔH 61.4 kcal/mol
  broken: O-C in CS(=O)(=O)C(Br)CO 94.2, O-H in O 118.6
  formed: O-O in OO 50.1, C-H in CC(Br)S(C)(=O)=O 101.3